Bonds broken and formed (computed, gas phase, 298.15 K, bond dissociation enthalpies in kJ/mol, machine-learned potential, ±2 kJ/mol)

O=C(CC1CC1)Nc1cccc(C(F)(F)F)c1 + hydrogen chloride, Cl -> chloromethylcyclopropane, ClCC1CC1 + O=CNc1cccc(C(F)(F)F)c1
Broken: C-C in O=C(CC1CC1)Nc1cccc(C(F)(F)F)c1 360.4, Cl-H in hydrogen chloride, Cl 431.1
Formed: C-Cl in chloromethylcyclopropane, ClCC1CC1 344.1, C-H in O=CNc1cccc(C(F)(F)F)c1 394.5
ΔH = 791.5 - 738.6 = 52.9 kJ/mol

CN(C)c1nc(C(F)(F)F)co1 + hydrogen chloride, Cl -> FC(F)(F)c1coc(Cl)n1 + dimethylamine, CNC
Broken: C-N in CN(C)c1nc(C(F)(F)F)co1 462.1, Cl-H in hydrogen chloride, Cl 431.1
Formed: C-Cl in FC(F)(F)c1coc(Cl)n1 417.8, N-H in dimethylamine, CNC 392.6
ΔH = 893.2 - 810.4 = 82.8 kJ/mol

CC(C)(C)C1CCCCC1C(=O)O + ammonia, N -> hydroxylamine, NO + CC(C)(C)C1CCCCC1C=O
Broken: O-C in CC(C)(C)C1CCCCC1C(=O)O 452.8, N-H in ammonia, N 448.6
Formed: O-N in hydroxylamine, NO 265.9, C-H in CC(C)(C)C1CCCCC1C=O 370.1
ΔH = 901.4 - 636.0 = 265.4 kJ/mol